## Reaction thermochemistry, computed (isolated molecules, 298.15 K, ±0.7 kcal/mol)

reaction,type,heat of reaction (kcal/mol)
NCCOC(=O)C(N)C=O + water (O) → NCCOC(=O)C(N)C(O)O,hydration of the carbonyl group,-11.2
CCCC(O)CC(C)(C)C + chlorine (ClCl) → CCCC(O)C(Cl)C(C)(C)C + hydrogen chloride (Cl),chlorination of a saturated carbon,-31.6